**Computed vibrations (isolated molecules, harmonic)**

O=C[C@H](/C=C/CCO)c1ccc([N+](=O)[O-])cc1, C12H13NO4:

Frequencies (harmonic, cm-1): 25, 29, 47, 58, 67, 90, 106, 136, 169, 181, 231, 270, 293, 316, 349, 356, 419, 424, 472, 487, 511, 529, 570, 634, 649, 707, 736, 768, 775, 855, 862, 866, 871, 875, 920, 955, 978, 987, 1000, 1005, 1022, 1036, 1082, 1094, 1123, 1129, 1134, 1202, 1207, 1212, 1226, 1279, 1309, 1325, 1340, 1346, 1352, 1364, 1386, 1389, 1409, 1424, 1449, 1485, 1516, 1535, 1587, 1648, 1655, 1719, 1768, 2952, 3001, 3023, 3048, 3101, 3105, 3147, 3153, 3186, 3189, 3235, 3235, 3763
Zero-point energy: 147.9 kcal/mol
Entropy at 298.15 K (vibrations below 60 cm^-1 counted as 60): 544.0 J/(mol K)
Rotational constants (GHz): 0.889, 0.217, 0.204

O=C[C@H](/C=C\CCO)c1ccc([N+](=O)[O-])cc1, C12H13NO4:

Frequencies (harmonic, cm-1): 27, 29, 44, 58, 65, 89, 122, 146, 172, 186, 212, 256, 281, 325, 347, 409, 417, 456, 505, 508, 529, 534, 541, 636, 667, 692, 707, 759, 771, 814, 852, 862, 865, 871, 910, 912, 986, 997, 1000, 1013, 1027, 1036, 1074, 1094, 1121, 1134, 1138, 1195, 1200, 1208, 1241, 1271, 1277, 1293, 1336, 1345, 1348, 1386, 1395, 1404, 1418, 1439, 1450, 1493, 1515, 1534, 1587, 1649, 1656, 1708, 1772, 2948, 3018, 3046, 3056, 3094, 3105, 3146, 3167, 3175, 3188, 3235, 3235, 3777
Zero-point energy: 148.0 kcal/mol
Entropy at 298.15 K (vibrations below 60 cm^-1 counted as 60): 541.6 J/(mol K)
Rotational constants (GHz): 1.249, 0.191, 0.179

O=C[C@H](/C=C\CCO)c1ccco1, C10H12O3:

Frequencies (harmonic, cm-1): 27, 41, 46, 87, 104, 125, 152, 175, 229, 269, 330, 346, 410, 428, 437, 524, 601, 609, 688, 739, 748, 787, 813, 821, 881, 899, 942, 959, 996, 1000, 1029, 1042, 1064, 1067, 1085, 1101, 1111, 1177, 1188, 1224, 1239, 1270, 1274, 1293, 1310, 1334, 1400, 1407, 1419, 1420, 1432, 1498, 1518, 1551, 1644, 1691, 1768, 2956, 3034, 3054, 3089, 3092, 3113, 3150, 3188, 3260, 3271, 3295, 3835
Zero-point energy: 127.4 kcal/mol
Entropy at 298.15 K (vibrations below 60 cm^-1 counted as 60): 479.6 J/(mol K)
Rotational constants (GHz): 2.126, 0.364, 0.342

O=C[C@H](/C=C/CCl)CF, C6H8ClFO:

Frequencies (harmonic, cm-1): 36, 65, 81, 91, 145, 190, 222, 274, 335, 377, 491, 562, 677, 730, 812, 842, 910, 951, 1002, 1041, 1070, 1101, 1127, 1152, 1191, 1256, 1283, 1305, 1332, 1346, 1361, 1418, 1427, 1492, 1518, 1712, 1773, 2950, 3018, 3081, 3092, 3142, 3149, 3162, 3170
Zero-point energy: 82.2 kcal/mol
Entropy at 298.15 K (vibrations below 60 cm^-1 counted as 60): 425.6 J/(mol K)
Rotational constants (GHz): 2.230, 0.573, 0.480